Distorted molecules, calculated forces (eV/Å, ±0.009) and positions (Å). Atoms in the order of the SMILES, hydrogens last

CC#C[C@H]1C(=O)NC(=O)[C@H]1OC:

Energy above the relaxed shape: 0.317 eV

C1: force (0.811, -1.536, -0.521); at (2.626, 0.644, -2.752)
C2: force (-0.392, 0.239, 0.358); at (1.382, 0.409, -2.066)
C3: force (-0.743, -0.200, 0.101); at (0.363, 0.256, -1.443)
C4: force (1.963, 1.343, -0.394); at (-0.908, -0.005, -0.738)
C5: force (-1.319, -0.790, 0.207); at (-1.306, -1.437, -0.732)
O6: force (0.463, -0.399, -0.598); at (-1.260, -2.245, -1.605)
N7: force (0.164, -0.529, -0.044); at (-1.988, -1.645, 0.466)
C8: force (-1.416, 1.075, 3.230); at (-1.862, -0.617, 1.333)
O9: force (1.281, -0.233, -2.503); at (-2.409, -0.537, 2.455)
C10: force (0.793, -1.828, 1.249); at (-0.907, 0.421, 0.716)
O11: force (-0.564, -0.090, -0.705); at (0.383, 0.191, 1.303)
C12: force (0.900, -1.101, -0.106); at (0.512, 0.698, 2.621)
H13: force (0.056, -0.182, 0.124); at (3.409, 0.974, -2.075)
H14: force (-0.275, 0.605, -0.566); at (2.548, 1.381, -3.517)
H15: force (-0.109, 0.981, 0.627); at (2.940, -0.311, -3.268)
H16: force (-0.343, 0.084, -0.392); at (-1.711, 0.543, -1.207)
H17: force (0.168, 0.238, -0.118); at (-2.466, -2.509, 0.697)
H18: force (-0.520, 1.165, -0.109); at (-1.212, 1.405, 0.951)
H19: force (-0.190, 0.081, -0.081); at (1.548, 0.490, 2.905)
H20: force (-0.334, 1.112, 0.070); at (0.360, 1.746, 2.639)
H21: force (-0.394, -0.036, 0.173); at (-0.131, 0.186, 3.320)

FC/C=C/C=C/C=C/c1ccc(C(F)(F)F)cc1:

Energy above the relaxed shape: 8.116 eV

F1: force (1.237, -0.095, -1.746); at (-6.918, -1.928, 2.812)
C2: force (-3.311, -0.625, -2.273); at (-6.301, -2.181, 1.543)
C3: force (-7.169, 7.797, 1.914); at (-5.148, -1.400, 1.190)
C4: force (1.999, -7.265, -0.095); at (-3.953, -1.619, 0.885)
C5: force (9.582, -2.171, -2.728); at (-2.957, -0.738, 0.803)
C6: force (-3.124, -0.248, 0.127); at (-1.531, -1.160, 0.440)
C7: force (-1.626, -3.226, 0.595); at (-0.480, -0.200, 0.108)
C8: force (1.533, -5.592, 0.520); at (0.741, -0.482, -0.269)
C9: force (-6.839, -4.271, 1.250); at (1.960, 0.256, -0.555)
C10: force (-2.082, 9.701, 0.064); at (1.824, 1.522, -0.519)
C11: force (1.505, 2.587, 0.848); at (2.935, 2.302, -0.778)
C12: force (-2.056, 3.852, 0.089); at (4.204, 1.658, -0.966)
C13: force (-5.904, -9.210, 14.146); at (5.454, 2.669, -1.342)
F14: force (8.080, -4.161, -4.822); at (6.250, 1.891, -1.742)
F15: force (-0.276, 0.287, -2.037); at (5.930, 3.023, 0.040)
F16: force (-2.079, 10.546, -6.719); at (5.160, 3.623, -1.889)
C17: force (3.742, 0.549, -2.416); at (4.228, 0.292, -0.839)
C18: force (6.306, 0.145, -0.571); at (3.041, -0.413, -0.723)
H19: force (-0.175, -1.532, 0.657); at (-5.997, -3.189, 1.445)
H20: force (1.965, -0.098, 2.559); at (-7.164, -2.049, 0.656)
H21: force (1.237, -2.811, 0.158); at (-5.511, -0.200, 1.200)
H22: force (0.671, 2.073, -0.043); at (-3.794, -2.782, 0.847)
H23: force (-0.979, 3.524, 0.207); at (-3.031, 0.253, 0.679)
H24: force (-0.741, 1.026, 0.690); at (-1.244, -2.232, 0.227)
H25: force (-1.302, 5.179, 0.280); at (-0.863, 0.691, 0.222)
H26: force (-0.156, 2.542, -0.729); at (0.919, -1.670, -0.134)
H27: force (2.805, -1.913, -0.478); at (0.769, 2.116, -0.323)
H28: force (-0.195, -2.707, -0.650); at (2.927, 3.484, -0.642)
H29: force (-2.206, -0.524, 1.162); at (5.283, -0.063, -1.187)
H30: force (-0.444, -3.360, 0.042); at (3.167, -1.409, -0.768)

COC/N=C/Cl:

Energy above the relaxed shape: 3.073 eV

C1: force (-2.011, 0.859, 9.913); at (1.469, 0.856, -0.952)
O2: force (3.066, 0.823, -1.254); at (0.156, 0.251, -0.574)
C3: force (0.399, 0.212, 0.957); at (0.192, -0.179, 0.739)
N4: force (17.113, 1.490, 16.062); at (-1.036, -0.786, 1.014)
C5: force (-18.651, -2.741, -16.859); at (-1.841, -0.908, 0.343)
Cl6: force (0.385, 0.224, 0.298); at (-3.429, -1.799, 0.655)
H7: force (-0.443, 1.704, -8.801); at (1.483, 1.053, -1.853)
H8: force (0.668, -1.120, 0.570); at (2.311, 0.268, -0.716)
H9: force (-0.324, -2.080, -1.023); at (1.597, 1.885, -0.369)
H10: force (0.348, 0.785, 0.143); at (0.234, 0.633, 1.446)
H11: force (-0.296, 0.080, -0.722); at (1.017, -0.855, 1.040)
H12: force (-0.254, -0.236, 0.714); at (-1.899, -0.595, -0.727)

C=C/C=C\C=C=O:

Energy above the relaxed shape: 4.877 eV

C1: force (29.686, -11.750, -0.821); at (2.228, -1.135, 0.047)
C2: force (-31.991, 8.893, 4.942); at (1.216, -0.789, 0.114)
C3: force (-2.747, 4.279, -1.482); at (0.648, 0.289, -0.623)
C4: force (1.284, 1.725, -0.533); at (-0.664, 0.854, -0.533)
C5: force (-3.117, -0.988, 0.357); at (-1.689, 0.499, 0.440)
C6: force (5.629, -1.150, -0.854); at (-3.035, 0.942, 0.428)
O7: force (-1.906, 0.646, 0.309); at (-4.037, 1.483, 0.416)
H8: force (-0.065, -0.453, 0.724); at (2.639, -1.967, 0.582)
H9: force (0.921, 1.136, -1.600); at (3.025, -0.788, -0.521)
H10: force (1.927, 0.926, -2.551); at (0.430, -1.239, 0.993)
H11: force (-1.221, -1.218, 0.677); at (1.384, 0.921, -1.240)
H12: force (1.499, -2.674, 0.883); at (-1.003, 1.881, -1.080)
H13: force (0.099, 0.627, -0.051); at (-1.626, -0.459, 0.979)

C=C(CO/C=C\OC)Oc1ccccc1:

Energy above the relaxed shape: 9.784 eV

C1: force (5.786, -3.853, 14.618); at (1.156, -0.646, 1.524)
C2: force (-17.931, 8.299, -16.558); at (0.571, -0.313, 0.618)
C3: force (0.981, -0.212, -0.230); at (-1.067, 0.201, 0.809)
O4: force (8.355, -6.028, 1.022); at (-1.188, 1.664, 0.436)
C5: force (-7.098, 1.302, 0.897); at (-2.300, 2.110, 0.261)
C6: force (-3.657, 0.456, 0.885); at (-3.475, 1.807, 0.795)
O7: force (0.732, 0.315, -0.282); at (-3.661, 0.757, 1.679)
C8: force (0.637, 7.199, -6.152); at (-4.916, 0.178, 1.587)
O9: force (-0.389, 0.153, 3.145); at (0.619, -0.222, -0.806)
C10: force (0.967, 5.780, 0.573); at (1.870, -0.492, -1.144)
C11: force (0.279, 1.078, 1.274); at (2.879, 0.496, -1.053)
C12: force (-2.997, -7.290, -4.235); at (4.190, 0.263, -1.284)
C13: force (-14.200, 3.055, 6.378); at (4.571, -1.114, -2.199)
C14: force (1.340, 7.833, 1.527); at (3.501, -2.073, -2.141)
C15: force (3.141, -12.858, -4.877); at (2.170, -1.594, -1.616)
H16: force (0.129, -0.068, 0.567); at (0.673, -0.577, 2.471)
H17: force (6.212, -2.445, 0.041); at (2.041, -0.993, 1.442)
H18: force (0.450, -0.035, -0.610); at (-1.397, 0.123, 1.865)
H19: force (1.577, 1.311, 0.817); at (-1.810, -0.437, 0.172)
H20: force (-0.001, 3.562, -2.166); at (-2.303, 3.018, -0.148)
H21: force (2.696, -1.439, -0.344); at (-4.468, 2.485, 0.726)
H22: force (-0.744, -7.734, 9.474); at (-5.022, -0.407, 2.250)
H23: force (-0.333, -0.249, -2.341); at (-5.056, -0.441, 0.763)
H24: force (-0.317, 0.451, -0.815); at (-5.701, 0.896, 1.794)
H25: force (0.018, 0.193, 0.057); at (2.568, 1.446, -0.641)
H26: force (3.910, 4.168, 0.244); at (4.876, 0.938, -1.359)
H27: force (10.379, -1.379, -2.187); at (5.463, -1.167, -2.328)
H28: force (-0.163, -4.037, -1.296); at (3.826, -2.955, -2.463)
H29: force (0.241, 2.473, 0.573); at (1.518, -2.561, -1.721)

NCOC=O:

Energy above the relaxed shape: 0.192 eV

N1: force (1.735, 0.632, -0.154); at (0.866, 1.173, -0.961)
C2: force (-0.314, -1.536, -1.530); at (0.145, 0.646, 0.102)
O3: force (-0.321, -0.750, -0.337); at (-0.018, -0.798, -0.182)
C4: force (-0.580, 1.166, 2.329); at (-0.747, -1.489, 0.674)
O5: force (0.430, -0.551, -1.385); at (-1.197, -1.022, 1.719)
H6: force (-0.395, 0.250, 0.280); at (1.791, 0.755, -1.061)
H7: force (-0.603, -0.040, -0.157); at (0.436, 1.103, -1.860)
H8: force (-0.943, 0.492, 0.262); at (-0.830, 1.052, 0.135)
H9: force (0.795, 0.496, 1.220); at (0.623, 0.676, 1.031)
H10: force (0.194, -0.159, -0.529); at (-0.904, -2.533, 0.432)